# Computed vibrations of CC(=O)O[C@@H](CO)CCO, C6H12O4 (gas phase, harmonic)

Vibrational wavenumbers, cm⁻¹: 35, 76, 86, 100, 133, 172, 196, 223, 261, 295, 346, 398, 448, 494, 548, 578, 612, 656, 802, 866, 912, 968, 982, 1047, 1073, 1077, 1090, 1107, 1119, 1152, 1200, 1226, 1294, 1300, 1346, 1360, 1394, 1406, 1414, 1427, 1428, 1439, 1475, 1479, 1488, 1518, 1518, 1779, 3016, 3034, 3039, 3068, 3079, 3095, 3108, 3113, 3143, 3185, 3770, 3841
Zero-point energy: 489.5 kJ/mol
Entropy at 298.15 K (vibrations below 60 cm^-1 counted as 60): 444.0 J/(mol K)
Rotational constants (GHz): 1.500, 1.022, 0.714